Tautomeric equilibria (computed, gas phase, 298.15 K, from a machine-learned potential, ±0.6 kcal/mol):

| tautomer A | tautomer B | ΔH (A to B) (kcal/mol) | ΔG (A to B) (kcal/mol) | B at equilibrium (%) |
| --- | --- | --- | --- | --- |
| O=C1C(CO)CCC1c1cccs1 | OCC1=C(O)C(c2cccs2)CC1 | 9.2 | 8.9 | <1 |
| O=C1C(CO)CCC1c1cccs1 | OCC1CCC(c2cccs2)=C1O | 4.1 | 4.0 | <1 |